Deprotonation enthalpies, calculated (isolated molecules, 298.15 K, machine-learned potential, ±2 kJ/mol):

CC(=O)c1coc(C=O)n1

ion formed: atom, deprotonation enthalpy (kJ/mol)
[CH2-]C(=O)c1coc(C=O)n1: C, 1480.3

CC(=O)c1coc(Cc2ccccc2)n1

[CH2-]C(=O)c1coc(Cc2ccccc2)n1: C, 1514.5

CC(=O)c1coc(Cl)n1

[CH2-]C(=O)c1coc(Cl)n1: C, 1494.8

CC(=O)c1coc(N(C)C)n1

[CH2-]C(=O)c1coc(N(C)C)n1: C, 1527.4